Bond lengths and angles of O=C[C@@H]1CCC(=O)[C@H](Br)C1 (calculated, gas phase, atoms numbered as in the SMILES, hydrogens last):

bond: length (Å)
O1=C2: 1.206
C2-C3: 1.515
C3-C4: 1.524
C4-C5: 1.533
C5-C6: 1.505
C6=O7: 1.209
C6-C8: 1.521
C8-Br9: 1.958
C8-C10: 1.522
C10-C3: 1.530
C2-H11: 1.105
C3-H12: 1.097
C4-H13: 1.092
C4-H14: 1.088
C5-H15: 1.091
C5-H16: 1.087
C8-H17: 1.085
C10-H18: 1.093
C10-H19: 1.091

angle: value (degrees)
O1-C2-C3: 124.0
C2-C3-C4: 112.4
C2-C3-C10: 112.9
C4-C3-C10: 112.0
C3-C4-C5: 111.6
C4-C5-C6: 110.3
C5-C6-O7: 124.0
C5-C6-C8: 115.8
O7-C6-C8: 120.1
C6-C8-Br9: 107.2
C6-C8-C10: 112.4
Br9-C8-C10: 110.9
C8-C10-C3: 113.7